## Conformers (computed, isolated molecules, atoms numbered as in the SMILES, hydrogens last, machine-learned potential, ±0.4 kJ/mol)

### O=C[C@@H]1CCC[C@@H](O)N1

conformer	shape	ΔE (kJ/mol)
1	O1-C2-C3-C4 137°; C6-C7-O8-H19 -174°; C2 on C3 equatorial; O8 on C7 axial	0.0
2	O1-C2-C3-C4 136°; C6-C7-O8-H19 -61°; C2 on C3 equatorial; O8 on C7 axial	2.9

### O=C[C@@H]1CCC[C@H](O)N1

conformer	shape	ΔE (kJ/mol)
1	O1-C2-C3-C4 -12°; C6-C7-O8-H19 -174°; C2 on C3 equatorial; O8 on C7 equatorial	0.0
2	O1-C2-C3-C4 122°; C6-C7-O8-H19 -70°; hydrogen bond O8-H···O1 1.98 Å	9.7
3	O1-C2-C3-C4 137°; C6-C7-O8-H19 69°; C2 on C3 equatorial; O8 on C7 equatorial	10.0
4	O1-C2-C3-C4 -14°; C6-C7-O8-H19 39°; C2 on C3 equatorial; O8 on C7 equatorial	13.5

### [SiH3]c1ccc([C@@H]2CO2)s1

conformer	shape	ΔE (kJ/mol)
1	C4-C5-C6-C7 58°	0.0
2	C4-C5-C6-C7 -73°	6.2